Reaction enthalpies from bond strengths (calculated, gas phase, 298.15 K, bond dissociation enthalpies in kJ/mol, ±1.8 kJ/mol)

C[SiH2]C(=O)O + chloromethane, CCl -> acetic acid, CC(=O)O + C[SiH2]Cl: ΔH -164 kJ/mol
  broken: C-Si in C[SiH2]C(=O)O 351, C-Cl in chloromethane, CCl 350
  formed: C-C in acetic acid, CC(=O)O 392, Si-Cl in C[SiH2]Cl 473

C[SiH2]C(C)C + hydrogen chloride, Cl -> CC(C)Cl + C[SiH3]: ΔH 35 kJ/mol
  broken: C-Si in C[SiH2]C(C)C 349, Cl-H in hydrogen chloride, Cl 431
  formed: C-Cl in CC(C)Cl 357, Si-H in C[SiH3] 388